Computed enthalpies of homolysis (gas phase, 298.15 K, ±2 kJ/mol):

NC(=O)C1CCC(C(F)(F)F)C1:

bond,radicals formed,enthalpy of homolysis (kJ/mol)
C-N,[NH2] + O=[C]C1CCC(C(F)(F)F)C1,413.5
C-C,N[C]=O + FC(F)(F)C1C[CH]CC1,351.7
C-C,NC(=O)C1C[CH]CC1 + F[C](F)F,414.5
C-F,NC(=O)C1CCC([C](F)F)C1 + [F],534.7
N-H,[NH]C(=O)C1CCC(C(F)(F)F)C1 + [H],470.0
C-H,NC(=O)[C]1CCC(C(F)(F)F)C1 + [H],378.0
C-H,NC(=O)C1[CH]CC(C(F)(F)F)C1 + [H],404.4
C-H,NC(=O)C1C[CH]C(C(F)(F)F)C1 + [H],406.0
C-H,NC(=O)C1CC[C](C(F)(F)F)C1 + [H],408.7
C-H,NC(=O)C1[CH]C(C(F)(F)F)CC1 + [H],409.2

NC(=O)C1CCC(C=O)C1:

bond,radicals formed,enthalpy of homolysis (kJ/mol)
C-N,[NH2] + O=[C]C1CCC(C=O)C1,418.5
C-C,N[C]=O + O=CC1C[CH]CC1,360.4
C-C,NC(=O)C1C[CH]CC1 + [CH]=O,347.4
N-H,[NH]C(=O)C1CCC(C=O)C1 + [H],473.7
C-H,NC(=O)[C]1CCC(C=O)C1 + [H],382.1
C-H,NC(=O)C1[CH]CC(C=O)C1 + [H],412.6
C-H,NC(=O)C1C[CH]C(C=O)C1 + [H],407.9
C-H,NC(=O)C1CC[C](C=O)C1 + [H],367.3
C-H,NC(=O)C1CCC([C]=O)C1 + [H],379.0
C-H,NC(=O)C1[CH]C(C=O)CC1 + [H],406.4

NC(=O)C1CCC(CF)C1:

bond,radicals formed,enthalpy of homolysis (kJ/mol)
C-N,[NH2] + O=[C]C1CCC(CF)C1,413.4
C-C,N[C]=O + FCC1C[CH]CC1,354.2
C-C,NC(=O)C1C[CH]CC1 + [CH2]F,376.9
C-F,[CH2]C1CCC(C(N)=O)C1 + [F],477.1
N-H,[NH]C(=O)C1CCC(CF)C1 + [H],468.4
C-H,NC(=O)[C]1CCC(CF)C1 + [H],377.7
C-H,NC(=O)C1[CH]CC(CF)C1 + [H],407.5
C-H,NC(=O)C1C[CH]C(CF)C1 + [H],409.4
C-H,NC(=O)C1CC[C](CF)C1 + [H],401.6
C-H,NC(=O)C1CCC([CH]F)C1 + [H],418.0
C-H,NC(=O)C1[CH]C(CF)CC1 + [H],402.4